Computed reaction energies (isolated molecules, 298.15 K, ±2 to 4 kJ/mol)

reaction                                                                                              heat of reaction (kJ/mol)  Gibbs energy of reaction (kJ/mol)
CCC(CS(C)=O)=NC + ClCl -> CN=C(CCCl)CS(C)=O + Cl                                                      -119.6                     -115.2
CCC(CS(C)=O)=NC + [H][H] -> CCC(CS(C)=O)NC                                                            -85.0                      -46.9
CCC(CS(C)=O)=NC + ClCl -> CN=C(CS(C)=O)C(C)Cl + Cl                                                    -123.6                     -121.2
CCC(CS(C)=O)=NC + C -> CCC + CN=CCS(C)=O                                                              22.8                       15.5
CCc1cc(OC)ccc1N(C)C + O[N+](=O)[O-] -> CCc1cc(OC)cc([N+](=O)[O-])c1N(C)C + O                          -112.3                     -105.8
CCc1cc(OC)ccc1N(C)C + ClCl -> COc1ccc(N(C)C)c(CCCl)c1 + Cl                                            -124.2                     -121.6
CCc1cc(OC)ccc1N(C)C + C -> CC + COc1ccc(N(C)C)c(C)c1                                                  8.7                        5.8
CCc1cc(OC)ccc1N(C)C + ClCl -> CCc1c(N(C)C)ccc(OC)c1Cl + Cl                                            -116.0                     -112.6
CCc1cc(OC)ccc1N(C)C + ClCl -> CCc1cc(OC)ccc1N(C)CCl + Cl                                              -144.7                     -142.3
CCc1cc(OC)ccc1N(C)C + O[N+](=O)[O-] -> CCc1c(N(C)C)ccc(OC)c1[N+](=O)[O-] + O                          -107.3                     -101.5
CCc1cc(OC)ccc1N(C)C + ClCl -> CCc1cc(OC)cc(Cl)c1N(C)C + Cl                                            -116.0                     -114.4
O=Cc1cc([N+](=O)[O-])[nH]n1 + C#N -> N#CC(O)c1cc([N+](=O)[O-])[nH]n1                                  -38.3                      7.1
O=Cc1cc([N+](=O)[O-])[nH]n1 + 3 [H][H] -> Nc1cc(C=O)n[nH]1 + 2 O                                      -476.1                     -464.3
O=Cc1cc([N+](=O)[O-])[nH]n1 + NO -> O=[N+]([O-])c1cc(C=NO)n[nH]1 + O                                  -59.5                      -54.0
O=Cc1cc([N+](=O)[O-])[nH]n1 + [H][H] -> O=[N+]([O-])c1cc(CO)n[nH]1                                    -67.6                      -32.8
O=Cc1cc([N+](=O)[O-])[nH]n1 + ClCl -> O=Cc1n[nH]c([N+](=O)[O-])c1Cl + Cl                              -87.3                      -85.5
O=Cc1cc([N+](=O)[O-])[nH]n1 + O -> O=[N+]([O-])c1cc(C(O)O)n[nH]1                                      -19.9                      26.7
O=Cc1cc([N+](=O)[O-])[nH]n1 + O[N+](=O)[O-] -> O=Cc1n[nH]c([N+](=O)[O-])c1[N+](=O)[O-] + O            -57.2                      -52.8
O=C(O)CC(=O)Br + Cl -> O=C(O)CC(=O)Cl + Br                                                            3.6                        3.5
O=C(O)CC(=O)Br + C -> CCC(=O)O + O=CBr                                                                24.2                       15.9
O=C(O)CC(=O)Br + C -> CCC(=O)Br + O=CO                                                                15.8                       8.0
O=C(O)CC(=O)Br + CO -> COC(=O)CC(=O)Br + O                                                            -23.9                      -18.0
O=C(O)CC(=O)Br + ClCl -> O=C(O)C(Cl)C(=O)Br + Cl                                                      -89.4                      -86.1
O=C(O)CC(=O)Br -> CC(=O)Br + O=C=O                                                                    -50.6                      -94.5
O=C(O)CC(=O)Br + CN -> CNC(=O)CC(=O)Br + O                                                            -40.4                      -36.7
CCCS(=O)(=O)NCS(C)(=O)=O + C -> CCC + CS(=O)(=O)CNS(C)(=O)=O                                          17.0                       9.4
CCCS(=O)(=O)NCS(C)(=O)=O + ClCl -> CCC(Cl)S(=O)(=O)NCS(C)(=O)=O + Cl                                  -110.7                     -107.4
CCCS(=O)(=O)NCS(C)(=O)=O + ClCl -> CS(=O)(=O)CNS(=O)(=O)CCCCl + Cl                                    -115.5                     -111.1
C#CCNC(=O)C(N)Br + ClCl -> C#CC(Cl)NC(=O)C(N)Br + Cl                                                  -112.9                     -108.5
C#CCNC(=O)C(N)Br + N -> C#CCNC(=O)C(N)N + Br                                                          8.6                        12.0
C#CCNC(=O)C(N)Br + O -> C#CCN + NC(Br)C(=O)O                                                          29.0                       24.2
C#CCNC(=O)C(N)Br + C -> C#C + CCNC(=O)C(N)Br                                                          14.1                       14.6
C#CCNC(=O)C(N)Br + [H][H] -> C=CCNC(=O)C(N)Br                                                         -178.4                     -140.5
C#CCNC(=O)C(N)Br + ClCl -> C#CCNC(=O)C(N)(Cl)Br + Cl                                                  -108.2                     -104.7
C#CCNC(=O)C(N)Br + C -> C#CCNC=O + CC(N)Br                                                            24.6                       14.8
C#CCNC(=O)C(N)Br + Cl -> C#CCNC(=O)C(N)Cl + Br                                                        11.4                       10.9
CC(=O)Nc1cccc(C(=O)OCN)c1 + ClCl -> NCOC(=O)c1cccc(NC(=O)CCl)c1 + Cl                                  -110.0                     -105.0
CC(=O)Nc1cccc(C(=O)OCN)c1 + O[N+](=O)[O-] -> CC(=O)Nc1ccc([N+](=O)[O-])c(C(=O)OCN)c1 + O              -99.6                      -93.2
CC(=O)Nc1cccc(C(=O)OCN)c1 + ClCl -> CC(=O)Nc1cc(C(=O)OCN)ccc1Cl + Cl                                  -123.8                     -121.3
CC(=O)Nc1cccc(C(=O)OCN)c1 + O -> CC(=O)Nc1cccc(C(=O)O)c1 + NCO                                        22.9                       15.2
CC(=O)Nc1cccc(C(=O)OCN)c1 + C -> CC + NCOC(=O)c1cccc(NC=O)c1                                          42.2                       40.1
CC(=O)Nc1cccc(C(=O)OCN)c1 + ClCl -> CC(=O)Nc1ccc(Cl)c(C(=O)OCN)c1 + Cl                                -94.7                      -94.4
CC(=O)Nc1cccc(C(=O)OCN)c1 + O[N+](=O)[O-] -> CC(=O)Nc1cccc(C(=O)OCN)c1[N+](=O)[O-] + O                -98.6                      -90.3
CC(=O)Nc1cccc(C(=O)OCN)c1 + O -> CC(=O)O + NCOC(=O)c1cccc(N)c1                                        11.9                       4.2
CC(C)(C)c1cccc(C(=O)OCC(N)=O)c1 + C -> CC + CC(C)c1cccc(C(=O)OCC(N)=O)c1                              16.4                       9.3
CC(C)(C)c1cccc(C(=O)OCC(N)=O)c1 + ClCl -> CC(C)(CCl)c1cccc(C(=O)OCC(N)=O)c1 + Cl                      -119.0                     -117.8
CC(C)(C)c1cccc(C(=O)OCC(N)=O)c1 + ClCl -> CC(C)(C)c1cc(C(=O)OCC(N)=O)ccc1Cl + Cl                      -107.7                     -108.2
CC(C)(C)c1cccc(C(=O)OCC(N)=O)c1 + O[N+](=O)[O-] -> CC(C)(C)c1cc(C(=O)OCC(N)=O)cc([N+](=O)[O-])c1 + O  -126.4                     -123.6
CC(C)(C)c1cccc(C(=O)OCC(N)=O)c1 + C -> CC(C)C + Cc1cccc(C(=O)OCC(N)=O)c1                              13.7                       0.6
CC(C)(C)c1cccc(C(=O)OCC(N)=O)c1 + O -> CC(C)(C)c1cccc(C(=O)OCC(=O)O)c1 + N                            9.5                        9.0
CC(C)(C)c1cccc(C(=O)OCC(N)=O)c1 + O -> CC(C)(C)c1cccc(C(=O)O)c1 + NC(=O)CO                            6.4                        -5.2
CC(C)(C)c1cccc(C(=O)OCC(N)=O)c1 + O[N+](=O)[O-] -> CC(C)(C)c1cc(C(=O)OCC(N)=O)ccc1[N+](=O)[O-] + O    -94.0                      -87.6
C#CCC(C)=NO + ClCl -> C#CC(Cl)C(C)=NO + Cl                                                            -107.0                     -106.8
C#CCC(C)=NO + C -> C#CC + CC(C)=NO                                                                    2.3                        -4.3
C#CCC(C)=NO + [H][H] -> C#CCC(C)NO                                                                    -57.6                      -20.7
C#CCC(C)=NO + ClCl -> C#CCC(CCl)=NO + Cl                                                              -107.6                     -105.5
C#CCC(C)=NO + C -> C#CCC + CC=NO                                                                      25.6                       16.9
C#CCC(C)=NO + [H][H] -> C=CCC(C)=NO                                                                   -171.5                     -136.6
N#CC1SC1C=NO + O -> NC(=O)C1SC1C=NO                                                                   -94.9                      -47.6
N#CC1SC1C=NO + OO -> N#CC1C(C=NO)S1=O + O                                                             -202.2                     -198.4
N#CC1SC1C=NO + ClCl -> N#CC1(Cl)SC1C=NO + Cl                                                          -92.7                      -90.4
N#CC1SC1C=NO + C -> C=NO + CC1SC1C#N                                                                  19.2                       12.1
N#CC1SC1C=NO + ClCl -> N#CC1SC1(Cl)C=NO + Cl                                                          -99.1                      -96.6
N#CC1SC1C=NO + C -> C#N + CC1SC1C=NO                                                                  14.6                       13.1
N#CC1SC1C=NO + [H][H] -> N#CC1SC1CNO                                                                  -66.2                      -29.6
COC=CCOO + ClCl -> COC=CC(Cl)OO + Cl                                                                  -133.3                     -130.2
COC=CCOO + [H][H] -> COCCCOO                                                                          -114.0                     -74.3
COC=CCOO + O -> COCC(O)COO                                                                            -32.3                      18.6
COC=CCOO + Cl -> COC(Cl)CCOO                                                                          -69.6                      -21.7
COC=CCOO + BrBr -> COC(Br)C(Br)COO                                                                    -112.3                     -65.6
COC=CCOO + O -> COC(O)CCOO                                                                            -69.8                      -16.8
COC=CCOO + [H][H] -> COC=CCO + O                                                                      -314.5                     -323.5
COC=CCOO + Br -> COC(Br)CCOO                                                                          -74.9                      -31.4
CC(=O)C1CN(C2CC2)CCO1 + [H][H] -> CCCN1CCOC(C(C)=O)C1                                                 -144.5                     -111.8
CC(=O)C1CN(C2CC2)CCO1 + [H][H] -> CC(=O)C1CN(C(C)C)CCO1                                               -148.0                     -114.8
CC(=O)C1CN(C2CC2)CCO1 + CN -> CN=C(C)C1CN(C2CC2)CCO1 + O                                              -2.7                       1.0
CC(=O)C1CN(C2CC2)CCO1 + O -> CC(O)(O)C1CN(C2CC2)CCO1                                                  -30.9                      21.4
CC(=O)C1CN(C2CC2)CCO1 + [H][H] -> CC(O)C1CN(C2CC2)CCO1                                                -67.4                      -29.2
CC(=O)C1CN(C2CC2)CCO1 + C#N -> CC(O)(C#N)C1CN(C2CC2)CCO1                                              -55.6                      -6.3
CC(=O)C1CN(C2CC2)CCO1 + C -> CC1CN(C2CC2)CCO1 + CC=O                                                  29.2                       20.5
CC(=O)C1CN(C2CC2)CCO1 + NO -> CC(=NO)C1CN(C2CC2)CCO1 + O                                              -45.3                      -39.9